Computed geometry (gas phase, Å, at the energy minimum)

CO[C@@H]1CCC(=O)[C@H](CN)C1, C8H15NO2

26
C8H15NO2
C -0.979 -3.231 0.846
O -1.680 -2.051 0.523
C -0.914 -0.874 0.691
C -1.891 0.286 0.722
C -1.164 1.624 0.872
C -0.103 1.771 -0.192
O -0.072 2.716 -0.952
C 0.888 0.624 -0.267
C 1.915 0.824 -1.367
N 2.763 1.976 -1.072
C 0.107 -0.686 -0.426
H -0.144 -3.415 0.166
H -1.685 -4.052 0.763
H -0.596 -3.190 1.870
H -0.383 -0.926 1.654
H -2.600 0.143 1.536
H -2.460 0.275 -0.210
H -0.668 1.662 1.847
H -1.849 2.466 0.803
H 1.415 0.603 0.693
H 2.548 -0.064 -1.410
H 1.390 0.900 -2.326
H 2.229 2.821 -1.229
H 3.550 2.001 -1.705
H -0.429 -0.689 -1.380
H 0.813 -1.517 -0.447

Rotational constants (GHz): 1.912, 0.686, 0.538

COC(=O)/N=C/C=C/C#N, C6H6N2O2

16
C6H6N2O2
C 2.440 -2.483 -1.453
O 1.126 -1.951 -1.247
C 1.036 -1.109 -0.224
O 1.945 -0.804 0.505
N -0.305 -0.657 -0.113
C -0.420 0.517 0.379
C -1.736 1.094 0.579
C -1.873 2.335 1.075
C -3.149 2.939 1.278
N -4.177 3.447 1.447
H 2.757 -3.044 -0.578
H 2.355 -3.131 -2.317
H 3.147 -1.680 -1.640
H 0.454 1.109 0.659
H -2.593 0.492 0.311
H -1.007 2.928 1.338

Rotational constants (GHz): 8.058, 0.407, 0.392

COC(=O)/N=C\C=C\C#N, C6H6N2O2

16
C6H6N2O2
C 2.442 0.130 1.977
O 2.079 0.179 0.590
C 1.083 1.022 0.320
O 0.495 1.688 1.130
N 0.871 1.083 -1.068
C -0.174 0.545 -1.560
C -1.184 -0.212 -0.827
C -2.216 -0.771 -1.478
C -3.223 -1.527 -0.805
N -4.046 -2.145 -0.274
H 2.753 1.115 2.315
H 1.600 -0.207 2.576
H 3.262 -0.574 2.035
H -0.328 0.652 -2.631
H -1.091 -0.309 0.247
H -2.322 -0.668 -2.549

Rotational constants (GHz): 2.718, 0.595, 0.538

c1n[nH]c2c1NCC2, C5H7N3

15
C5H7N3
C -1.054 1.376 1.262
N 0.072 1.924 1.733
N 1.077 1.231 1.160
C 0.616 0.292 0.304
C -0.747 0.345 0.357
N -1.339 -0.713 -0.371
C -0.240 -1.177 -1.260
C 1.080 -0.875 -0.503
H -2.004 1.758 1.593
H 2.021 1.500 1.361
H -2.152 -0.436 -0.902
H -0.356 -2.233 -1.489
H -0.238 -0.608 -2.194
H 1.366 -1.710 0.141
H 1.898 -0.675 -1.192

Rotational constants (GHz): 4.918, 2.047, 1.486

O=CCC(=O)c1ccc(F)cc1, C9H7FO2

19
C9H7FO2
O 1.107 2.524 1.903
C 1.833 2.041 1.070
C 2.131 0.562 0.972
C 1.561 0.011 -0.328
O 2.274 -0.094 -1.305
C 0.119 -0.349 -0.374
C -0.752 -0.067 0.679
C -2.098 -0.400 0.586
C -2.543 -1.022 -0.565
F -3.836 -1.353 -0.658
C -1.705 -1.316 -1.630
C -0.369 -0.970 -1.528
H 2.320 2.670 0.307
H 1.728 0.059 1.847
H 3.210 0.428 0.915
H -0.399 0.435 1.568
H -2.793 -0.184 1.383
H -2.105 -1.801 -2.507
H 0.319 -1.174 -2.335

Rotational constants (GHz): 1.824, 0.554, 0.442